Calculated conformers (gas phase, atoms numbered as in the SMILES, hydrogens last, from a machine-learned potential, ±0.4 kJ/mol):

C=C[C@H]1CC[C@@H](C(C)(C)C)[C@H](C)C1:

conformer: shape, energy above the lowest (kJ/mol)
1: C1-C2-C3-C4 119°; C5-C6-C7-C8 -158°; C2 on C3 equatorial; C7 on C6 axial; C12 on C11 axial, 0.0
2: C1-C2-C3-C4 12°; C5-C6-C7-C8 -156°; C2 on C3 axial; C7 on C6 equatorial; C12 on C11 equatorial, 0.1
3: C1-C2-C3-C4 -2°; C5-C6-C7-C8 82°; C2 on C3 equatorial; C7 on C6 axial; C12 on C11 axial, 1.3
4: C1-C2-C3-C4 122°; C5-C6-C7-C8 -52°, 2.1
5: C1-C2-C3-C4 -127°; C5-C6-C7-C8 70°, 3.8

C=C[C@H]1CC[C@@H](C(C)(C)C)[C@@H](C)C1:

1: C1-C2-C3-C4 12°; C5-C6-C7-C8 46°; C2 on C3 axial; C7 on C6 equatorial; C12 on C11 axial, 0.0
2: C1-C2-C3-C4 128°; C5-C6-C7-C8 -71°; C2 on C3 axial; C7 on C6 equatorial; C12 on C11 axial, 2.2
3: C1-C2-C3-C4 118°; C5-C6-C7-C8 87°; C2 on C3 equatorial; C7 on C6 axial; C12 on C11 equatorial, 9.2
4: C1-C2-C3-C4 -2°; C5-C6-C7-C8 -151°; C2 on C3 equatorial; C7 on C6 axial; C12 on C11 equatorial, 10.5
5: C1-C2-C3-C4 117°; C5-C6-C7-C8 174°, 13.1